**Calculated geometry of O=C(c1ccc2cccnc2c1)c1cncnn1, C13H8N4O (isolated molecules, Å, at the energy minimum)**

26
O=C(c1ccc2cccnc2c1)c1cncnn1 C13H8N4O
O -3.1932 0.3851 0.3797
C -2.0164 0.6964 0.3595
C -0.9753 -0.2348 -0.1394
C -1.4187 -1.3454 -0.9062
C -0.5229 -2.2672 -1.3676
C 0.8581 -2.1383 -1.0713
C 1.8307 -3.0610 -1.5188
C 3.1407 -2.8571 -1.1820
C 3.4774 -1.7310 -0.3950
N 2.6082 -0.8500 0.0422
C 1.3002 -1.0426 -0.2929
C 0.3592 -0.0883 0.1609
C -1.6611 2.0641 0.8698
C -2.4755 2.6583 1.8433
N -2.2266 3.8810 2.2724
C -1.1750 4.4702 1.6847
N -0.3847 3.9560 0.7504
N -0.6324 2.7119 0.3381
H -2.4748 -1.4366 -1.1132
H -0.8548 -3.1077 -1.9626
H 1.5278 -3.9094 -2.1180
H 3.9172 -3.5358 -1.5035
H 4.5114 -1.5601 -0.1215
H 0.7329 0.7435 0.7373
H -3.3183 2.1225 2.2578
H -0.9342 5.4765 1.9959

Rotational constants (GHz): 1.017, 0.237, 0.198